Conformers of O=C(/C=C(\O)c1ccccc1)Cc1ccccc1, calculated (isolated molecules, atoms numbered as in the SMILES, hydrogens last, ±0.4 kJ/mol):

conformer: shape, relative energy (kJ/mol)
1: O1-C2-C3-C4 0°; C3-C4-O5-H20 0°; C3-C4-C6-C7 18°; O1-C2-C12-C13 141°; C2-C12-C13-C14 104°; hydrogen bond O5-H···O1 1.62 Å, 0.0
2: O1-C2-C3-C4 0°; C3-C4-O5-H20 0°; C3-C4-C6-C7 -165°; O1-C2-C12-C13 126°; C2-C12-C13-C14 112°; hydrogen bond O5-H···O1 1.63 Å, 0.1
3: O1-C2-C3-C4 -1°; C3-C4-O5-H20 0°; C3-C4-C6-C7 15°; O1-C2-C12-C13 98°; C2-C12-C13-C14 116°; hydrogen bond O5-H···O1 1.62 Å, 0.6
4: O1-C2-C3-C4 -1°; C3-C4-O5-H20 0°; C3-C4-C6-C7 -165°; O1-C2-C12-C13 -108°; C2-C12-C13-C14 63°; hydrogen bond O5-H···O1 1.63 Å, 0.6
5: O1-C2-C3-C4 1°; C3-C4-O5-H20 0°; C3-C4-C6-C7 -18°; O1-C2-C12-C13 114°; C2-C12-C13-C14 -63°; hydrogen bond O5-H···O1 1.63 Å, 0.7